# Computed conformers (isolated molecules, atoms numbered as in the SMILES, hydrogens last, from a machine-learned potential, ±0.004 eV)

## COc1ccc(CC(=O)O[C@@H](C)C[SiH3])cc1

conformer: shape, ΔE (eV)
- 1: C1-O2-C3-C4 -1°; C5-C6-C7-C8 98°; C6-C7-C8-O9 101°; C7-C8-O10-C11 177°; C8-O10-C11-C12 160°, 0.000
- 2: C1-O2-C3-C4 178°; C5-C6-C7-C8 -64°; C6-C7-C8-O9 115°; C7-C8-O10-C11 176°; C8-O10-C11-C12 87°, 0.001
- 3: C1-O2-C3-C4 -1°; C5-C6-C7-C8 107°; C6-C7-C8-O9 95°; C7-C8-O10-C11 177°; C8-O10-C11-C12 160°, 0.002
- 4: C1-O2-C3-C4 0°; C5-C6-C7-C8 103°; C6-C7-C8-O9 92°; C7-C8-O10-C11 172°; C8-O10-C11-C12 159°, 0.019
- 5: C1-O2-C3-C4 -180°; C5-C6-C7-C8 95°; C6-C7-C8-O9 102°; C7-C8-O10-C11 174°; C8-O10-C11-C12 85°, 0.043

## CC(C)(C)c1ccc(F)[nH]1

- 1: C1-C2-C5-C6 0°, 0.000
- 2: C1-C2-C5-C6 -180°, 0.049

## CCOC(=O)[C@@H](O)Cc1nnnn1[C@@](O)(F)C=O

- 1: C1-C2-O3-C4 84°; C2-O3-C4-O5 -5°; O3-C4-C6-O7 -178°; C4-C6-O7-H25 -4°; C4-C6-C8-C9 -60°; hydrogen bond O7-H···O5 2.02 Å; hydrogen bond O15-H···O18 2.02 Å, 0.000
- 2: C1-C2-O3-C4 84°; C2-O3-C4-O5 4°; O3-C4-C6-O7 -13°; C4-C6-O7-H25 7°; C4-C6-C8-C9 -62°; hydrogen bond O15-H···O7 1.73 Å, 0.008
- 3: C1-C2-O3-C4 83°; C2-O3-C4-O5 -1°; O3-C4-C6-O7 172°; C4-C6-O7-H25 8°; C4-C6-C8-C9 69°; hydrogen bond O7-H···O5 2.05 Å; hydrogen bond O15-H···O18 2.01 Å, 0.014
- 4: C1-C2-O3-C4 -82°; C2-O3-C4-O5 -1°; O3-C4-C6-O7 177°; C4-C6-O7-H25 4°; C4-C6-C8-C9 -172°; hydrogen bond O7-H···O5 2.05 Å; hydrogen bond O15-H···O18 1.99 Å, 0.060

## CC(=O)N[C@@H](O)/C=C/C(=O)c1ccccc1

- 1: C1-C2-N4-C5 -178°; C2-N4-C5-O6 62°; N4-C5-O6-H22 -64°; N4-C5-C7-C8 -125°; C7-C8-C9-O10 -10°; hydrogen bond O6-H···O3 2.22 Å, 0.000
- 2: C1-C2-N4-C5 -175°; C2-N4-C5-O6 61°; N4-C5-O6-H22 -65°; N4-C5-C7-C8 -126°; C7-C8-C9-O10 9°; hydrogen bond O6-H···O3 2.19 Å, 0.001
- 3: C1-C2-N4-C5 -177°; C2-N4-C5-O6 59°; N4-C5-O6-H22 -63°; N4-C5-C7-C8 106°; C7-C8-C9-O10 -3°; hydrogen bond O6-H···O3 2.15 Å, 0.087
- 4: C1-C2-N4-C5 -175°; C2-N4-C5-O6 59°; N4-C5-O6-H22 -63°; N4-C5-C7-C8 110°; C7-C8-C9-O10 -2°; hydrogen bond O6-H···O3 2.15 Å, 0.088
- 5: C1-C2-N4-C5 -179°; C2-N4-C5-O6 59°; N4-C5-O6-H22 -61°; N4-C5-C7-C8 97°; C7-C8-C9-O10 146°; hydrogen bond O6-H···O3 2.10 Å, 0.091

## CC(=O)N[C@@H](O)/C=C\C(=O)c1ccccc1

- 1: C1-C2-N4-C5 -174°; C2-N4-C5-O6 -54°; N4-C5-O6-H22 52°; N4-C5-C7-C8 81°; C7-C8-C9-O10 -21°; hydrogen bond O6-H···O3 1.96 Å, 0.000
- 2: C1-C2-N4-C5 -173°; C2-N4-C5-O6 -57°; N4-C5-O6-H22 54°; N4-C5-C7-C8 71°; C7-C8-C9-O10 -4°; hydrogen bond O6-H···O3 2.00 Å, 0.026
- 3: C1-C2-N4-C5 167°; C2-N4-C5-O6 57°; N4-C5-O6-H22 -55°; N4-C5-C7-C8 80°; C7-C8-C9-O10 -30°; hydrogen bond O6-H···O3 1.93 Å, 0.047
- 4: C1-C2-N4-C5 165°; C2-N4-C5-O6 60°; N4-C5-O6-H22 -57°; N4-C5-C7-C8 82°; C7-C8-C9-O10 -30°; hydrogen bond O6-H···O3 1.97 Å, 0.050

## O=CN(CCl)C(=O)O

- 1: O1-C2-N3-C4 -177°; C2-N3-C4-Cl5 84°; C2-N3-C6-O7 -178°; N3-C6-O8-H12 -1°; hydrogen bond O8-H···O1 1.68 Å, 0.000
- 2: O1-C2-N3-C4 4°; C2-N3-C4-Cl5 91°; C2-N3-C6-O7 3°; N3-C6-O8-H12 180°, 0.002
- 3: O1-C2-N3-C4 3°; C2-N3-C4-Cl5 89°; C2-N3-C6-O7 -179°; N3-C6-O8-H12 180°, 0.005
- 4: O1-C2-N3-C4 0°; C2-N3-C4-Cl5 105°; C2-N3-C6-O7 17°; N3-C6-O8-H12 21°, 0.207
- 5: O1-C2-N3-C4 -177°; C2-N3-C4-Cl5 85°; C2-N3-C6-O7 -176°; N3-C6-O8-H12 -180°, 0.252